Geometry (calculated, isolated molecules, Å, at the energy minimum)

**CO[C@](O)(CCO)C(F)F, C5H10F2O3**

Rotational constants (GHz): 1.727, 1.030, 0.846

20
CO[C@](O)(CCO)C(F)F
H -0.08 0.31 3.11
C -0.21 0.09 -0.35
H -1.35 1.17 1.10
H 1.66 -0.68 -1.98
H 1.12 1.42 0.04
C 0.35 0.30 2.11
H 0.99 -0.57 2.02
O 0.47 -1.14 -0.35
F -2.14 1.16 -1.20
O 1.21 1.43 1.93
H -0.95 0.11 -2.40
F -2.10 -1.02 -1.23
H -1.42 -0.58 1.28
C 1.09 -1.51 -1.57
C -0.76 0.26 1.06
H 1.75 -2.33 -1.34
O 0.62 1.14 -0.74
H 0.35 -1.84 -2.30
H 0.73 2.22 2.21
C -1.33 0.08 -1.38

**CO[C@](O)(CCO)CC(=O)O, C6H12O5**

Rotational constants (GHz): 1.448, 0.813, 0.637

23
CO[C@](O)(CCO)CC(=O)O
C -1.95 1.36 0.52
O 2.41 1.01 1.56
H 1.82 0.75 -1.05
C -0.43 -1.43 -2.08
O -2.38 0.37 1.46
C -0.44 1.27 0.40
H 0.50 -1.41 -2.65
H -3.34 0.33 1.44
O -0.65 -0.21 -1.39
H 1.81 -1.02 -0.90
H 0.03 1.44 1.37
H -0.41 -2.27 -1.39
O -0.22 -1.12 0.71
C 0.04 -0.06 -0.16
C 2.34 0.02 0.87
H -1.09 -0.95 1.11
H -2.41 1.19 -0.45
H -1.26 -1.55 -2.77
H -2.22 2.36 0.88
H 3.43 -0.95 2.01
C 1.55 -0.09 -0.41
H -0.11 2.07 -0.27
O 2.98 -1.12 1.17

**CO[C@](O)(CCO)CC(C)=O, C7H14O4**

Rotational constants (GHz): 1.356, 0.830, 0.654

25
CO[C@](O)(CCO)CC(C)=O
C 0.13 -2.24 1.48
C -1.60 0.89 -1.21
H -1.30 2.58 0.04
H 0.47 1.33 -1.53
C -0.15 0.46 -1.34
H 0.17 0.20 1.81
C -0.35 -1.55 0.21
O 1.72 -0.56 -0.17
H 3.60 0.16 -0.09
H 2.35 1.36 0.30
O 0.14 0.70 0.98
H -0.32 -3.22 1.56
H -1.43 -1.38 0.26
H -2.92 2.49 -0.73
C 0.35 -0.22 -0.05
H -1.08 -1.50 2.82
H -1.48 2.96 -1.67
C 2.61 0.53 -0.35
O -0.14 -1.47 2.66
H 2.63 0.86 -1.39
O -2.50 0.09 -1.39
H -0.06 -0.25 -2.16
H -0.17 -2.21 -0.63
H 1.21 -2.36 1.45
C -1.86 2.33 -0.87

**CO[C@](O)(CCO)C[C@H]1CO1, C7H14O4**

Rotational constants (GHz): 1.500, 0.769, 0.601

25
CO[C@](O)(CCO)C[C@H]1CO1
H 1.83 -0.42 -0.44
H 1.48 0.45 1.04
C -0.71 -1.09 0.25
H 2.94 1.73 -0.50
O 0.90 -1.84 2.01
H -0.71 -0.52 2.38
C -0.25 -2.65 2.25
H 1.67 1.69 -1.74
O 1.23 2.83 -0.05
H -1.66 0.55 -3.19
H -0.46 2.07 0.30
C -0.20 0.25 -0.27
H 1.45 3.61 -0.56
H -0.27 -1.89 -0.34
H -2.36 0.86 -1.58
H -0.35 -3.50 1.58
C -0.40 -1.31 1.70
H -2.04 -0.81 -2.12
O -0.96 1.24 0.38
O -0.35 0.34 -1.68
H -1.79 -1.11 0.13
C 1.86 1.69 -0.66
H -0.47 -2.84 3.29
C 1.30 0.44 -0.03
C -1.68 0.22 -2.15